Computed reaction enthalpies from bond strengths (gas phase, 298.15 K, bond dissociation enthalpies in kcal/mol, ±0.5 kcal/mol)

CC(=O)Nc1ccc(NC(C)=O)cc1 + hydrogen sulfide, S → CC(=O)Nc1ccc(S)cc1 + acetamide, CC(N)=O
Broken: C-N in CC(=O)Nc1ccc(NC(C)=O)cc1 110.3, S-H in hydrogen sulfide, S 90.9
Formed: C-S in CC(=O)Nc1ccc(S)cc1 88.0, N-H in acetamide, CC(N)=O 111.6
ΔH = 201.2 - 199.6 = 1.6 kcal/mol

C=C(C)C(=N)COC(C)=O + ammonia, N → methylamine, CN + C=CC(=N)COC(C)=O
Broken: C-C in C=C(C)C(=N)COC(C)=O 97.6, N-H in ammonia, N 107.2
Formed: C-N in methylamine, CN 84.2, C-H in C=CC(=N)COC(C)=O 106.4
ΔH = 204.8 - 190.6 = 14.2 kcal/mol

C=Cc1nc(OC)c[nH]1 + hydrogen, [H][H] → methane, C + C=Cc1nc(O)c[nH]1
Broken: C-O in C=Cc1nc(OC)c[nH]1 59.0, H-H in hydrogen, [H][H] 104.1
Formed: C-H in methane, C 104.7, O-H in C=Cc1nc(O)c[nH]1 82.4
ΔH = 163.1 - 187.1 = -24.0 kcal/mol